# Conformers, computed (isolated molecules, atoms numbered as in the SMILES, hydrogens last, ±0.1 kcal/mol)

## CS(=O)(=O)c1cccnc1-c1ccccc1

conformer,shape,ΔE (kcal/mol)
1,C1-S2-C5-C6 125°; N9-C10-C11-C12 -53°,0.00
2,C1-S2-C5-C6 25°; N9-C10-C11-C12 -44°,4.41

## CS(=O)(=O)c1cccnc1CC(=O)O

conformer,shape,ΔE (kcal/mol)
1,C1-S2-C5-C6 -81°; N9-C10-C11-C12 110°; C10-C11-C12-O13 -1°; C11-C12-O14-H23 180°,0.00
2,C1-S2-C5-C6 -112°; N9-C10-C11-C12 67°; C10-C11-C12-O13 124°; C11-C12-O14-H23 9°; hydrogen bond O14-H···N9 1.97 Å,1.16
3,C1-S2-C5-C6 104°; N9-C10-C11-C12 -64°; C10-C11-C12-O13 135°; C11-C12-O14-H23 -180°,2.49
4,C1-S2-C5-C6 99°; N9-C10-C11-C12 97°; C10-C11-C12-O13 -12°; C11-C12-O14-H23 180°,2.64

## CS(=O)(=O)c1cccnc1O

conformer,shape,ΔE (kcal/mol)
1,C1-S2-C5-C6 94°; N9-C10-O11-H18 168°; hydrogen bond O11-H···O4 1.82 Å,0.00
2,C1-S2-C5-C6 121°; N9-C10-O11-H18 2°,0.68
3,C1-S2-C5-C6 0°; N9-C10-O11-H18 0°,6.20